**Enthalpies of homolysis (calculated, isolated molecules, 298.15 K, ±0.6 kcal/mol)**

N#Cc1cccc(Cc2ccc(F)cc2)c1

| bond | radicals formed | enthalpy of homolysis (kcal/mol) |
| --- | --- | --- |
| C-C | [C]#N + Fc1ccc(Cc2c[c]ccc2)cc1 | 133.7 |
| C-F | N#Cc1cccc(Cc2cc[c]cc2)c1 + fluorine atom, [F] | 126.6 |
| C-H | N#Cc1cccc(Cc2c[c]c(F)cc2)c1 + hydrogen atom, [H] | 115.2 |
| C-H | N#Cc1[c]ccc(Cc2ccc(F)cc2)c1 + hydrogen atom, [H] | 114.8 |
| C-H | N#Cc1[c]c(Cc2ccc(F)cc2)ccc1 + hydrogen atom, [H] | 114.4 |
| C-H | N#Cc1c[c]cc(Cc2ccc(F)cc2)c1 + hydrogen atom, [H] | 113.3 |
| C-H | N#Cc1cc[c]c(Cc2ccc(F)cc2)c1 + hydrogen atom, [H] | 113.2 |
| C-H | N#Cc1cccc(Cc2[c]cc(F)cc2)c1 + hydrogen atom, [H] | 113.0 |
| C-C | [CH2]c1cccc(C#N)c1 + Fc1cc[c]cc1 | 91.6 |
| C-C | N#Cc1c[c]ccc1 + [CH2]c1ccc(F)cc1 | 91.5 |
| C-H | N#Cc1cccc([CH]c2ccc(F)cc2)c1 + hydrogen atom, [H] | 83.4 |

NC(=O)Cc1cccc(F)c1

| bond | radicals formed | enthalpy of homolysis (kcal/mol) |
| --- | --- | --- |
| C-F | NC(=O)Cc1c[c]ccc1 + fluorine atom, [F] | 126.3 |
| C-H | NC(=O)Cc1cc[c]c(F)c1 + hydrogen atom, [H] | 115.6 |
| C-H | NC(=O)Cc1[c]c(F)ccc1 + hydrogen atom, [H] | 115.4 |
| C-H | NC(=O)Cc1[c]ccc(F)c1 + hydrogen atom, [H] | 113.8 |
| C-H | NC(=O)Cc1c[c]cc(F)c1 + hydrogen atom, [H] | 113.1 |
| N-H | [NH]C(=O)Cc1cccc(F)c1 + hydrogen atom, [H] | 112.8 |
| C-C | [CH2]C(N)=O + Fc1c[c]ccc1 | 99.9 |
| C-N | amino radical, [NH2] + O=[C]Cc1cccc(F)c1 | 99.6 |
| C-H | NC(=O)[CH]c1cccc(F)c1 + hydrogen atom, [H] | 86.0 |
| C-C | N[C]=O + [CH2]c1cccc(F)c1 | 75.3 |

NC(=O)c1cccc(CC(F)(F)F)c1

| bond | radicals formed | enthalpy of homolysis (kcal/mol) |
| --- | --- | --- |
| C-F | NC(=O)c1cccc(C[C](F)F)c1 + fluorine atom, [F] | 127.7 |
| C-H | NC(=O)c1cc[c]c(CC(F)(F)F)c1 + hydrogen atom, [H] | 113.3 |
| C-H | NC(=O)c1c[c]cc(CC(F)(F)F)c1 + hydrogen atom, [H] | 113.1 |
| C-H | NC(=O)c1[c]c(CC(F)(F)F)ccc1 + hydrogen atom, [H] | 111.5 |
| C-H | NC(=O)c1[c]ccc(CC(F)(F)F)c1 + hydrogen atom, [H] | 111.4 |
| N-H | [NH]C(=O)c1cccc(CC(F)(F)F)c1 + hydrogen atom, [H] | 110.7 |
| C-C | NC(=O)c1c[c]ccc1 + [CH2]C(F)(F)F | 105.7 |
| C-C | N[C]=O + FC(F)(F)Cc1c[c]ccc1 | 100.7 |
| C-N | amino radical, [NH2] + O=[C]c1cccc(CC(F)(F)F)c1 | 98.5 |
| C-H | NC(=O)c1cccc([CH]C(F)(F)F)c1 + hydrogen atom, [H] | 92.2 |
| C-C | [CH2]c1cccc(C(N)=O)c1 + F[C](F)F | 88.8 |

NC(=O)c1cccc(COC(F)(F)F)c1

| bond | radicals formed | enthalpy of homolysis (kcal/mol) |
| --- | --- | --- |
| C-F | NC(=O)c1cccc(CO[C](F)F)c1 + fluorine atom, [F] | 127.9 |
| C-H | NC(=O)c1c[c]cc(COC(F)(F)F)c1 + hydrogen atom, [H] | 113.2 |
| C-H | NC(=O)c1cc[c]c(COC(F)(F)F)c1 + hydrogen atom, [H] | 113.1 |
| C-H | NC(=O)c1[c]c(COC(F)(F)F)ccc1 + hydrogen atom, [H] | 111.7 |
| C-H | NC(=O)c1[c]ccc(COC(F)(F)F)c1 + hydrogen atom, [H] | 111.3 |
| N-H | [NH]C(=O)c1cccc(COC(F)(F)F)c1 + hydrogen atom, [H] | 110.8 |
| C-O | NC(=O)c1cccc(C[O])c1 + F[C](F)F | 104.1 |
| C-C | NC(=O)c1c[c]ccc1 + [CH2]OC(F)(F)F | 102.7 |
| C-C | N[C]=O + FC(F)(F)OCc1c[c]ccc1 | 100.7 |
| C-N | amino radical, [NH2] + O=[C]c1cccc(COC(F)(F)F)c1 | 98.6 |
| C-H | NC(=O)c1cccc([CH]OC(F)(F)F)c1 + hydrogen atom, [H] | 87.1 |
| C-O | [CH2]c1cccc(C(N)=O)c1 + [O]C(F)(F)F | 85.5 |

NCCc1cccc(-c2ccc(F)cc2)c1

| bond | radicals formed | enthalpy of homolysis (kcal/mol) |
| --- | --- | --- |
| C-F | NCCc1cccc(-c2cc[c]cc2)c1 + fluorine atom, [F] | 126.6 |
| C-C | NCCc1c[c]ccc1 + Fc1cc[c]cc1 | 118.6 |
| C-H | NCCc1cccc(-c2c[c]c(F)cc2)c1 + hydrogen atom, [H] | 115.0 |
| C-H | NCCc1cc[c]c(-c2ccc(F)cc2)c1 + hydrogen atom, [H] | 112.7 |
| C-H | NCCc1[c]ccc(-c2ccc(F)cc2)c1 + hydrogen atom, [H] | 112.7 |
| C-H | NCCc1cccc(-c2[c]cc(F)cc2)c1 + hydrogen atom, [H] | 112.6 |
| C-H | NCCc1c[c]cc(-c2ccc(F)cc2)c1 + hydrogen atom, [H] | 112.5 |
| C-H | NCCc1[c]c(-c2ccc(F)cc2)ccc1 + hydrogen atom, [H] | 112.3 |
| C-C | [CH2]CN + Fc1ccc(-c2c[c]ccc2)cc1 | 104.0 |
| N-H | [NH]CCc1cccc(-c2ccc(F)cc2)c1 + hydrogen atom, [H] | 100.6 |
| C-H | N[CH]Cc1cccc(-c2ccc(F)cc2)c1 + hydrogen atom, [H] | 92.0 |
| C-H | NC[CH]c1cccc(-c2ccc(F)cc2)c1 + hydrogen atom, [H] | 89.8 |
| C-N | amino radical, [NH2] + [CH2]Cc1cccc(-c2ccc(F)cc2)c1 | 86.8 |
| C-C | [CH2]N + [CH2]c1cccc(-c2ccc(F)cc2)c1 | 71.2 |

NCCc1cccc(S)c1

| bond | radicals formed | enthalpy of homolysis (kcal/mol) |
| --- | --- | --- |
| C-H | NCCc1[c]ccc(S)c1 + hydrogen atom, [H] | 113.2 |
| C-H | NCCc1cc[c]c(S)c1 + hydrogen atom, [H] | 113.2 |
| C-H | NCCc1[c]c(S)ccc1 + hydrogen atom, [H] | 113.1 |
| C-H | NCCc1c[c]cc(S)c1 + hydrogen atom, [H] | 112.5 |
| C-C | [CH2]CN + Sc1c[c]ccc1 | 104.0 |
| N-H | [NH]CCc1cccc(S)c1 + hydrogen atom, [H] | 100.5 |
| C-H | N[CH]Cc1cccc(S)c1 + hydrogen atom, [H] | 92.1 |
| C-H | NC[CH]c1cccc(S)c1 + hydrogen atom, [H] | 89.6 |
| C-S | NCCc1c[c]ccc1 + sulfanyl radical, [SH] | 87.7 |
| C-N | amino radical, [NH2] + [CH2]Cc1cccc(S)c1 | 86.9 |
| S-H | NCCc1cccc([S])c1 + hydrogen atom, [H] | 80.4 |
| C-C | [CH2]N + [CH2]c1cccc(S)c1 | 71.2 |